# Computed conformers (isolated molecules, atoms numbered as in the SMILES, hydrogens last, machine-learned potential, ±0.004 eV)

## COCc1ccc(C(N)=O)c(/C(=C\O)C(=O)OC)c1S

{"conformer": "1", "shape": "C1-O2-C3-C4 -64°; O2-C3-C4-C5 118°; C6-C7-C8-N9 125°; C7-C8-N9-H28 -179°; C7-C11-C12-C13 -89°; hydrogen bond N9-H···O16 2.06 Å", "relative_energy_ev": 0.000}
{"conformer": "2", "shape": "C1-O2-C3-C4 178°; O2-C3-C4-C5 112°; C6-C7-C8-N9 125°; C7-C8-N9-H28 2°; C7-C11-C12-C13 -91°; hydrogen bond N9-H···O16 2.06 Å", "relative_energy_ev": 0.028}
{"conformer": "3", "shape": "C1-O2-C3-C4 65°; O2-C3-C4-C5 -122°; C6-C7-C8-N9 120°; C7-C8-N9-H28 6°; C7-C11-C12-C13 -80°; hydrogen bond N9-H···O16 2.12 Å", "relative_energy_ev": 0.050}
{"conformer": "4", "shape": "C1-O2-C3-C4 79°; O2-C3-C4-C5 16°; C6-C7-C8-N9 121°; C7-C8-N9-H28 180°; C7-C11-C12-C13 -83°; hydrogen bond N9-H···O16 2.11 Å", "relative_energy_ev": 0.072}
{"conformer": "5", "shape": "C1-O2-C3-C4 179°; O2-C3-C4-C5 -2°; C6-C7-C8-N9 40°; C7-C8-N9-H28 175°; C7-C11-C12-C13 81°", "relative_energy_ev": 0.186}

## COCc1ccc([C@H](N)B(O)O)cc1

{"conformer": "1", "shape": "C1-O2-C3-C4 68°; O2-C3-C4-C5 -131°; C6-C7-C8-N9 -113°; C7-C8-N9-H23 -53°; C7-C8-B10-O11 -32°; hydrogen bond O12-H···N9 2.19 Å", "relative_energy_ev": 0.000}
{"conformer": "2", "shape": "C1-O2-C3-C4 180°; O2-C3-C4-C5 -90°; C6-C7-C8-N9 -119°; C7-C8-N9-H23 62°; C7-C8-B10-O11 -30°; hydrogen bond O12-H···N9 2.20 Å", "relative_energy_ev": 0.027}
{"conformer": "3", "shape": "C1-O2-C3-C4 68°; O2-C3-C4-C5 -131°; C6-C7-C8-N9 -137°; C7-C8-N9-H23 166°; C7-C8-B10-O11 -73°; hydrogen bond O12-H···N9 2.16 Å", "relative_energy_ev": 0.028}
{"conformer": "4", "shape": "C1-O2-C3-C4 68°; O2-C3-C4-C5 54°; C6-C7-C8-N9 -139°; C7-C8-N9-H23 166°; C7-C8-B10-O11 -72°; hydrogen bond O12-H···N9 2.16 Å", "relative_energy_ev": 0.029}
{"conformer": "5", "shape": "C1-O2-C3-C4 179°; O2-C3-C4-C5 -84°; C6-C7-C8-N9 -153°; C7-C8-N9-H23 42°; C7-C8-B10-O11 -83°", "relative_energy_ev": 0.207}

## COCc1ccc(OCCn2ccc(O)c2)c(SC2CCC2)c1

{"conformer": "1", "shape": "C1-O2-C3-C4 67°; O2-C3-C4-C5 -128°; C6-C7-O8-C9 -14°; C7-O8-C9-C10 -180°; O8-C9-C10-N11 63°", "relative_energy_ev": 0.000}
{"conformer": "2", "shape": "C1-O2-C3-C4 -178°; O2-C3-C4-C5 18°; C6-C7-O8-C9 4°; C7-O8-C9-C10 173°; O8-C9-C10-N11 -72°", "relative_energy_ev": 0.065}
{"conformer": "3", "shape": "C1-O2-C3-C4 -68°; O2-C3-C4-C5 -51°; C6-C7-O8-C9 -2°; C7-O8-C9-C10 -178°; O8-C9-C10-N11 -179°", "relative_energy_ev": 0.078}
{"conformer": "4", "shape": "C1-O2-C3-C4 67°; O2-C3-C4-C5 -123°; C6-C7-O8-C9 -5°; C7-O8-C9-C10 -176°; O8-C9-C10-N11 178°", "relative_energy_ev": 0.103}
{"conformer": "5", "shape": "C1-O2-C3-C4 179°; O2-C3-C4-C5 -80°; C6-C7-O8-C9 -7°; C7-O8-C9-C10 -174°; O8-C9-C10-N11 179°", "relative_energy_ev": 0.118}

## COCc1ccc2cc(O[C@H](C)OC(F)(F)F)c(F)cc2c1

{"conformer": "1", "shape": "C1-O2-C3-C4 -67°; O2-C3-C4-C5 -51°; C8-C9-O10-C11 -109°; C9-O10-C11-C12 -171°; O10-C11-O13-C14 -127°", "relative_energy_ev": 0.000}
{"conformer": "2", "shape": "C1-O2-C3-C4 -179°; O2-C3-C4-C5 -178°; C8-C9-O10-C11 -110°; C9-O10-C11-C12 -169°; O10-C11-O13-C14 -128°", "relative_energy_ev": 0.013}
{"conformer": "3", "shape": "C1-O2-C3-C4 -72°; O2-C3-C4-C5 148°; C8-C9-O10-C11 -111°; C9-O10-C11-C12 -171°; O10-C11-O13-C14 -125°", "relative_energy_ev": 0.021}
{"conformer": "4", "shape": "C1-O2-C3-C4 -178°; O2-C3-C4-C5 51°; C8-C9-O10-C11 -109°; C9-O10-C11-C12 -170°; O10-C11-O13-C14 -127°", "relative_energy_ev": 0.030}
{"conformer": "5", "shape": "C1-O2-C3-C4 -68°; O2-C3-C4-C5 -47°; C8-C9-O10-C11 -11°; C9-O10-C11-C12 -164°; O10-C11-O13-C14 77°", "relative_energy_ev": 0.068}

## COCc1cccc(C#CS(C)(=O)=O)c1S

{"conformer": "1", "shape": "C1-O2-C3-C4 65°; O2-C3-C4-C5 -119°; C8-C15-S16-H28 157°", "relative_energy_ev": 0.000}
{"conformer": "2", "shape": "C1-O2-C3-C4 180°; O2-C3-C4-C5 0°; C8-C15-S16-H28 3°", "relative_energy_ev": 0.001}
{"conformer": "3", "shape": "C1-O2-C3-C4 179°; O2-C3-C4-C5 0°; C8-C15-S16-H28 -5°", "relative_energy_ev": 0.001}
{"conformer": "4", "shape": "C1-O2-C3-C4 178°; O2-C3-C4-C5 114°; C8-C15-S16-H28 -152°", "relative_energy_ev": 0.033}
{"conformer": "5", "shape": "C1-O2-C3-C4 179°; O2-C3-C4-C5 114°; C8-C15-S16-H28 -154°", "relative_energy_ev": 0.040}

## COCc1cccc(/C=N\O)c1

{"conformer": "1", "shape": "C1-O2-C3-C4 -68°; O2-C3-C4-C5 -45°; C7-C8-C9-N10 -179°; C9-N10-O11-H22 179°", "relative_energy_ev": 0.000}
{"conformer": "2", "shape": "C1-O2-C3-C4 67°; O2-C3-C4-C5 53°; C7-C8-C9-N10 -178°; C9-N10-O11-H22 180°", "relative_energy_ev": 0.000}
{"conformer": "3", "shape": "C1-O2-C3-C4 69°; O2-C3-C4-C5 -138°; C7-C8-C9-N10 -2°; C9-N10-O11-H22 -180°", "relative_energy_ev": 0.005}
{"conformer": "4", "shape": "C1-O2-C3-C4 179°; O2-C3-C4-C5 -7°; C7-C8-C9-N10 180°; C9-N10-O11-H22 -180°", "relative_energy_ev": 0.015}